Bonds broken and formed (computed, isolated molecules, 298.15 K, bond dissociation enthalpies in kJ/mol, ±2 kJ/mol):

CC(C)(C)C1C=COC1 + hydrogen bromide, Br → bromomethane, CBr + CC(C)C1C=COC1: ΔH 30.5 kJ/mol
  broken: C-C in CC(C)(C)C1C=COC1 363.8, Br-H in hydrogen bromide, Br 364.7
  formed: C-Br in bromomethane, CBr 293.5, C-H in CC(C)C1C=COC1 404.5

c1ccc(Cc2ccc(C3CC3)nc2)cc1 + chloromethane, CCl → methane, C + Clc1ccccc1Cc1ccc(C2CC2)nc1: ΔH -23.4 kJ/mol
  broken: H-C in c1ccc(Cc2ccc(C3CC3)nc2)cc1 472.2, C-Cl in chloromethane, CCl 349.7
  formed: H-C in methane, C 438.0, C-Cl in Clc1ccccc1Cc1ccc(C2CC2)nc1 407.3